**Computed conformers (gas phase, atoms numbered as in the SMILES, hydrogens last, ±0.1 kcal/mol)**

CO[N@@]1C[C@H]1N

| conformer | shape | energy above the lowest (kcal/mol) |
| --- | --- | --- |
| 1 | C1-O2-N3-C4 -171°; C4-C5-N6-H13 36° | 0.00 |
| 2 | C1-O2-N3-C4 -169°; C4-C5-N6-H13 -92° | 1.94 |

14
CO[N@@]1C[C@H]1N conformer 1, 0.00 kcal/mol
C -1.834 -0.830 0.287
O -1.075 0.357 0.170
N -0.168 0.163 -0.926
C 0.754 1.314 -0.904
C 1.239 0.033 -0.378
N 1.508 -0.122 1.003
H -2.362 -1.040 -0.643
H -1.199 -1.682 0.539
H -2.544 -0.653 1.091
H 1.055 1.677 -1.876
H 0.504 2.071 -0.174
H 1.849 -0.592 -1.015
H 0.836 0.399 1.551
H 1.436 -1.094 1.274

14
CO[N@@]1C[C@H]1N conformer 2, 1.94 kcal/mol
C -1.986 -0.598 0.092
O -0.631 -0.957 0.305
N -0.005 0.163 0.951
C 1.448 -0.091 0.935
C 0.858 0.870 -0.026
N 0.662 0.591 -1.412
H -2.465 -0.347 1.037
H -2.059 0.247 -0.594
H -2.458 -1.473 -0.348
H 1.970 0.236 1.822
H 1.727 -1.059 0.541
H 0.931 1.927 0.190
H 1.465 0.894 -1.945
H 0.543 -0.403 -1.549

CN(C)CO/C=C/C(=O)O

| conformer | shape | energy above the lowest (kcal/mol) |
| --- | --- | --- |
| 1 | C1-N2-C4-O5 65°; N2-C4-O5-C6 180°; C4-O5-C6-C7 0°; C6-C7-C8-O9 0°; C7-C8-O10-H21 -180° | 0.00 |
| 2 | C1-N2-C4-O5 65°; N2-C4-O5-C6 180°; C4-O5-C6-C7 0°; C6-C7-C8-O9 180°; C7-C8-O10-H21 180° | 0.36 |
| 3 | C1-N2-C4-O5 -65°; N2-C4-O5-C6 180°; C4-O5-C6-C7 -180°; C6-C7-C8-O9 0°; C7-C8-O10-H21 -180° | 1.56 |
| 4 | C1-N2-C4-O5 62°; N2-C4-O5-C6 102°; C4-O5-C6-C7 1°; C6-C7-C8-O9 1°; C7-C8-O10-H21 180° | 1.98 |
| 5 | C1-N2-C4-O5 -65°; N2-C4-O5-C6 179°; C4-O5-C6-C7 178°; C6-C7-C8-O9 179°; C7-C8-O10-H21 180° | 2.05 |

CN(C)CO/C=C\C(=O)O

| conformer | shape | energy above the lowest (kcal/mol) |
| --- | --- | --- |
| 1 | C1-N2-C4-O5 -63°; N2-C4-O5-C6 -91°; C4-O5-C6-C7 161°; C6-C7-C8-O9 -178°; C7-C8-O10-H21 1° | 0.00 |
| 2 | C1-N2-C4-O5 64°; N2-C4-O5-C6 -177°; C4-O5-C6-C7 -179°; C6-C7-C8-O9 0°; C7-C8-O10-H21 180° | 0.44 |
| 3 | C1-N2-C4-O5 66°; N2-C4-O5-C6 175°; C4-O5-C6-C7 175°; C6-C7-C8-O9 179°; C7-C8-O10-H21 0° | 0.61 |
| 4 | C1-N2-C4-O5 -64°; N2-C4-O5-C6 170°; C4-O5-C6-C7 176°; C6-C7-C8-O9 179°; C7-C8-O10-H21 -180° | 0.95 |
| 5 | C1-N2-C4-O5 69°; N2-C4-O5-C6 63°; C4-O5-C6-C7 176°; C6-C7-C8-O9 179°; C7-C8-O10-H21 0° | 1.43 |

C[C@@H]1SC[C@@H](Cl)C[C@@]1(Cl)B(O)O

| conformer | shape | energy above the lowest (kcal/mol) |
| --- | --- | --- |
| 1 | C7-C8-B10-O11 -115°; C8-B10-O11-H22 -1°; C8-B10-O12-H23 -179°; C1 on C2 equatorial; Cl6 on C5 equatorial; Cl9 on C8 axial; B10 on C8 equatorial | 0.00 |
| 2 | C7-C8-B10-O11 66°; C8-B10-O11-H22 -178°; C8-B10-O12-H23 -2° | 7.24 |

C[C@@H]1SC[C@@H](Cl)C[C@]1(Cl)B(O)O

| conformer | shape | energy above the lowest (kcal/mol) |
| --- | --- | --- |
| 1 | C7-C8-B10-O11 92°; C8-B10-O11-H22 8°; C8-B10-O12-H23 -6°; C1 on C2 equatorial; Cl6 on C5 equatorial; Cl9 on C8 equatorial; B10 on C8 axial | 0.00 |
| 2 | C7-C8-B10-O11 11°; C8-B10-O11-H22 176°; C8-B10-O12-H23 -177°; C1 on C2 equatorial; Cl6 on C5 equatorial; Cl9 on C8 equatorial; B10 on C8 axial | 3.82 |

NC(=O)/C=C\C(=O)OC[N+](=O)[O-]

| conformer | shape | energy above the lowest (kcal/mol) |
| --- | --- | --- |
| 1 | H13-N1-C2-O3 173°; N1-C2-C4-C5 16°; C4-C5-C6-O7 -9°; C5-C6-O8-C9 176°; C6-O8-C9-N10 -78°; hydrogen bond N1-H···O7 1.85 Å | 0.00 |
| 2 | H13-N1-C2-O3 10°; N1-C2-C4-C5 69°; C4-C5-C6-O7 -162°; C5-C6-O8-C9 -172°; C6-O8-C9-N10 79°; hydrogen bond N1-H···O11 2.30 Å | 0.78 |
| 3 | H13-N1-C2-O3 167°; N1-C2-C4-C5 59°; C4-C5-C6-O7 33°; C5-C6-O8-C9 170°; C6-O8-C9-N10 -74° | 1.29 |
| 4 | H13-N1-C2-O3 -178°; N1-C2-C4-C5 177°; C4-C5-C6-O7 102°; C5-C6-O8-C9 -180°; C6-O8-C9-N10 81° | 1.72 |

18
NC(=O)/C=C\C(=O)OC[N+](=O)[O-] conformer 1, 0.00 kcal/mol
N 1.895 -1.356 -1.611
C 0.975 -2.338 -1.594
O 1.066 -3.358 -2.258
C -0.224 -2.214 -0.700
C -0.809 -1.202 -0.040
C -0.393 0.206 0.065
O 0.635 0.730 -0.284
O -1.391 0.920 0.659
C -1.098 2.256 0.892
N -0.219 2.411 2.113
O 0.030 3.567 2.404
O 0.155 1.414 2.694
H 1.739 -0.482 -1.136
H 2.660 -1.467 -2.252
H -0.727 -3.170 -0.646
H -1.725 -1.415 0.492
H -2.021 2.773 1.120
H -0.550 2.724 0.082

18
NC(=O)/C=C\C(=O)OC[N+](=O)[O-] conformer 2, 0.78 kcal/mol
N -2.107 -0.377 0.373
C -1.425 -0.759 1.479
O -1.703 -0.402 2.607
C -0.358 -1.797 1.286
C 0.818 -1.703 0.657
C 1.334 -0.543 -0.083
O 2.229 -0.584 -0.880
O 0.687 0.622 0.239
C 1.017 1.702 -0.558
N 0.284 1.630 -1.884
O -0.441 0.676 -2.103
O 0.490 2.566 -2.630
H -2.782 0.357 0.502
H -1.680 -0.458 -0.534
H -0.588 -2.726 1.792
H 1.484 -2.554 0.632
H 2.070 1.744 -0.818
H 0.669 2.608 -0.077

18
NC(=O)/C=C\C(=O)OC[N+](=O)[O-] conformer 3, 1.29 kcal/mol
N 0.969 -1.978 0.909
C 2.121 -1.356 0.562
O 3.156 -1.442 1.193
C 2.120 -0.612 -0.740
C 1.319 0.394 -1.097
C 0.251 0.910 -0.224
O 0.250 0.969 0.972
O -0.818 1.324 -0.984
C -1.952 1.610 -0.246
N -2.609 0.331 0.236
O -3.674 0.490 0.800
O -2.047 -0.731 0.037
H 0.096 -1.726 0.480
H 0.937 -2.376 1.831
H 2.901 -0.928 -1.419
H 1.404 0.850 -2.073
H -1.750 2.179 0.656
H -2.676 2.093 -0.890

18
NC(=O)/C=C\C(=O)OC[N+](=O)[O-] conformer 4, 1.72 kcal/mol
N -1.342 0.790 -3.198
C -0.848 0.694 -1.939
O 0.334 0.826 -1.682
C -1.863 0.410 -0.888
C -1.506 0.229 0.382
C -0.103 0.320 0.874
O 0.360 1.260 1.450
O 0.561 -0.853 0.681
C 1.873 -0.840 1.125
N 1.948 -1.067 2.619
O 0.918 -1.213 3.244
O 3.082 -1.095 3.066
H -2.320 0.701 -3.393
H -0.707 1.002 -3.945
H -2.908 0.362 -1.165
H -2.247 0.042 1.147
H 2.372 0.107 0.948
H 2.396 -1.674 0.674